Vibrations of C1C[C@H]2COCSC[C@H]2C1, C8H14OS (calculated, gas phase, harmonic)

Vibrational wavenumbers, cm⁻¹: 53, 143, 204, 234, 262, 312, 343, 366, 395, 497, 521, 554, 599, 719, 741, 785, 860, 874, 884, 929, 951, 964, 977, 1005, 1031, 1050, 1070, 1099, 1150, 1156, 1186, 1210, 1229, 1254, 1270, 1276, 1302, 1324, 1327, 1344, 1349, 1354, 1359, 1384, 1392, 1414, 1465, 1470, 1492, 1496, 1502, 1514, 2986, 3004, 3016, 3019, 3032, 3040, 3044, 3069, 3081, 3090, 3095, 3099, 3106, 3126
Zero-point energy: 133.6 kcal/mol
Entropy at 298.15 K (vibrations below 60 cm^-1 counted as 60): 390.9 J/(mol K)
Rotational constants (GHz): 2.072, 0.883, 0.670